# Calculated vibrations (gas phase, harmonic)

## C=Cc1ccc(SC)cc1C(F)(F)F, C10H9F3S

Harmonic vibrations (cm^-1): 40, 54, 75, 113, 129, 138, 185, 235, 244, 287, 310, 332, 350, 383, 386, 447, 514, 530, 607, 630, 655, 662, 688, 752, 764, 782, 848, 861, 900, 937, 975, 984, 991, 1018, 1051, 1074, 1135, 1161, 1173, 1203, 1238, 1294, 1311, 1346, 1351, 1360, 1447, 1458, 1478, 1494, 1525, 1598, 1648, 1679, 3048, 3139, 3152, 3155, 3181, 3196, 3203, 3240, 3248
Zero-point energy: 439 kJ/mol
Entropy at 298.15 K (vibrations below 60 cm^-1 counted as 60): 483.9 J/(mol K)
Rotational constants (GHz): 0.897, 0.428, 0.307

## C=Cc1ccc(SC)cc1NC(C)=O, C11H13NOS

Harmonic vibrations (cm^-1): 34, 41, 45, 75, 85, 96, 114, 182, 217, 236, 264, 288, 308, 338, 377, 383, 444, 519, 536, 547, 597, 631, 648, 664, 678, 750, 759, 800, 831, 899, 924, 940, 968, 974, 976, 996, 1026, 1029, 1050, 1057, 1106, 1151, 1214, 1254, 1287, 1302, 1317, 1331, 1359, 1405, 1448, 1456, 1476, 1477, 1492, 1498, 1504, 1556, 1611, 1651, 1675, 1759, 3049, 3055, 3131, 3132, 3142, 3150, 3151, 3161, 3182, 3197, 3243, 3273, 3646
Zero-point energy: 569 kJ/mol
Entropy at 298.15 K (vibrations below 60 cm^-1 counted as 60): 515.1 J/(mol K)
Rotational constants (GHz): 0.703, 0.474, 0.286

## C=Cc1ccc(SCC(=O)c2cn[nH]n2)nn1, C10H9N5OS

Harmonic vibrations (cm^-1): 17, 32, 51, 54, 74, 117, 133, 167, 193, 212, 253, 285, 326, 368, 396, 398, 475, 503, 518, 549, 566, 640, 661, 669, 700, 723, 754, 789, 800, 819, 851, 888, 905, 934, 980, 991, 995, 1026, 1036, 1052, 1064, 1088, 1149, 1183, 1185, 1201, 1222, 1240, 1251, 1302, 1314, 1353, 1375, 1411, 1429, 1436, 1474, 1500, 1554, 1575, 1624, 1682, 1763, 3066, 3150, 3158, 3188, 3195, 3212, 3248, 3293, 3674
Zero-point energy: 493 kJ/mol
Entropy at 298.15 K (vibrations below 60 cm^-1 counted as 60): 524.4 J/(mol K)
Rotational constants (GHz): 0.658, 0.271, 0.210

## C=Cc1ccc(Sc2cnccc2C(F)(F)F)cc1, C14H10F3NS

Harmonic vibrations (cm^-1): 12, 27, 30, 53, 56, 111, 127, 149, 169, 204, 260, 279, 311, 326, 338, 381, 410, 430, 452, 457, 500, 511, 528, 592, 623, 637, 644, 654, 665, 735, 755, 772, 798, 805, 844, 853, 859, 931, 948, 971, 987, 992, 1016, 1033, 1046, 1055, 1089, 1117, 1132, 1141, 1187, 1192, 1202, 1208, 1232, 1258, 1305, 1310, 1322, 1345, 1351, 1428, 1434, 1464, 1511, 1530, 1593, 1603, 1628, 1642, 1682, 3155, 3162, 3179, 3186, 3187, 3189, 3201, 3203, 3227, 3249
Zero-point energy: 545 kJ/mol
Entropy at 298.15 K (vibrations below 60 cm^-1 counted as 60): 550.2 J/(mol K)
Rotational constants (GHz): 0.756, 0.173, 0.158

## C=Cc1ccc2c(/N=C/NNc3cnno3)cc(S)c(Br)c2c1, C15H12BrN5OS

Harmonic vibrations (cm^-1): 17, 19, 38, 41, 57, 59, 81, 106, 127, 153, 165, 175, 186, 197, 231, 238, 280, 289, 309, 325, 344, 355, 386, 404, 448, 453, 483, 522, 550, 557, 576, 588, 622, 640, 650, 654, 671, 710, 718, 731, 761, 777, 786, 841, 847, 859, 878, 904, 928, 928, 956, 961, 983, 988, 992, 1017, 1039, 1044, 1060, 1112, 1122, 1156, 1188, 1226, 1242, 1261, 1288, 1303, 1330, 1340, 1367, 1379, 1386, 1406, 1416, 1461, 1469, 1471, 1501, 1549, 1551, 1586, 1630, 1631, 1656, 1682, 1719, 2714, 3091, 3154, 3162, 3176, 3194, 3201, 3210, 3249, 3316, 3490, 3631
Zero-point energy: 656 kJ/mol
Entropy at 298.15 K (vibrations below 60 cm^-1 counted as 60): 641.1 J/(mol K)
Rotational constants (GHz): 0.284, 0.113, 0.083